**Reaction energies (computed, gas phase, 298.15 K, from a machine-learned potential, ±0.6 kcal/mol)**

reaction	type	ΔH (kcal/mol)
Cc1nc(N(C)C)co1 + nitric acid, O[N+](=O)[O-] -> Cc1nc(N(C)C)c([N+](=O)[O-])o1 + water, O	nitration of the aromatic ring with nitric acid	-24.8
Cc1nc(N(C)C)co1 + chlorine, ClCl -> Cc1nc(N(C)C)c(Cl)o1 + hydrogen chloride, Cl	chlorination of the aromatic ring	-23.5
Cc1nc(N(C)C)co1 + chlorine, ClCl -> Cc1nc(N(C)CCl)co1 + hydrogen chloride, Cl	chlorination of a saturated carbon	-33.5
Cc1nc(N(C)C)co1 + chlorine, ClCl -> CN(C)c1coc(CCl)n1 + hydrogen chloride, Cl	chlorination of a saturated carbon	-24.2
CC=CCF + water, O -> CCC(O)CF	addition of water to the C=C bond	-11.4
CC=CCF + hydrogen chloride, Cl -> CC(Cl)CCF	addition of hydrogen chloride to the C=C bond	-16.8
CC=CCF + 1,3-butadiene, C=CC=C -> CC1CC=CCC1CF	Diels-Alder reaction with 1,3-butadiene	-39.2
CC=CCF + hydrogen bromide, Br -> CC(Br)CCF	addition of hydrogen bromide to the C=C bond	-18.6
CC=CCF + bromine, BrBr -> CC(Br)C(Br)CF	addition of bromine to the C=C bond	-28.6
CC=CCF + methane, C -> CC=CC + fluoromethane, CF	exchange of groups with methane	4.8
CC=CCF + chlorine, ClCl -> FCC=CCCl + hydrogen chloride, Cl	chlorination of a saturated carbon	-26.8
CC=CCF + chlorine, ClCl -> CC=CC(F)Cl + hydrogen chloride, Cl	chlorination of a saturated carbon	-31.1
C1CC2NCSC2C1 + chlorine, ClCl -> ClC1NC2CCCC2S1 + hydrogen chloride, Cl	chlorination of a saturated carbon	-32.1
C1CC2NCSC2C1 + chlorine, ClCl -> ClC1CC2NCSC2C1 + hydrogen chloride, Cl	chlorination of a saturated carbon	-34.7
C1CC2NCSC2C1 + hydrogen peroxide, OO -> O=S1CNC2CCCC21 + water, O	oxidation of the sulfur atom with hydrogen peroxide	-55.7